Calculated isomers (gas phase, 298.15 K, from a machine-learned potential, ±0.3 kcal/mol):

C11H23FN2OP2:

{"isomer": "CC[P@@](C)[C@@]1(C(N)=O)CC[C@@](F)(P(C)C)NC1", "enthalpy_above_the_lowest_of_these_kcal_per_mol": 0.9}
{"isomer": "CC[P@@](C)[C@]1(C(N)=O)CC[C@@](F)(P(C)C)NC1", "enthalpy_above_the_lowest_of_these_kcal_per_mol": 0.0}
{"isomer": "CC[P@@](C)[C@@]1(C(N)=O)CC[C@](F)(P(C)C)NC1", "enthalpy_above_the_lowest_of_these_kcal_per_mol": 0.9}

C7H15F2N3O2S:

{"isomer": "CS(=O)(=O)[C@@H]1CN[C@@H](NN)C[C@H]1C(F)F", "enthalpy_above_the_lowest_of_these_kcal_per_mol": 0.6}
{"isomer": "CS(=O)(=O)[C@@H]1CN[C@@H](NN)C[C@@H]1C(F)F", "enthalpy_above_the_lowest_of_these_kcal_per_mol": 2.3}
{"isomer": "CS(=O)(=O)[C@@H]1CN[C@H](NN)C[C@@H]1C(F)F", "enthalpy_above_the_lowest_of_these_kcal_per_mol": 2.4}
{"isomer": "CS(=O)(=O)[C@@H]1CN[C@H](NN)C[C@H]1C(F)F", "enthalpy_above_the_lowest_of_these_kcal_per_mol": 0.0}